## Computed isomers (gas phase, 298.15 K)

### C9H13N3 (±0.2 kcal/mol)

{"isomer": "C/N=C(/N)Cc1ccc(N)cc1", "relative_enthalpy_kcal_per_mol": 2.2}
{"isomer": "C/N=C(\\N)Cc1ccc(N)cc1", "relative_enthalpy_kcal_per_mol": 0.0}

### C9H12O2 (±0.2 kcal/mol)

{"isomer": "C=C/C=C/C(=O)OCC(=C)C", "relative_enthalpy_kcal_per_mol": 0.0}
{"isomer": "C=C/C=C\\C(=O)OCC(=C)C", "relative_enthalpy_kcal_per_mol": 1.6}

### C7H12O2S2 (±0.2 kcal/mol)

{"isomer": "C1CSCS[C@@H]2OOC[C@@H]2C1", "relative_enthalpy_kcal_per_mol": 0.0}
{"isomer": "C1CSCS[C@@H]2OOC[C@H]2C1", "relative_enthalpy_kcal_per_mol": 1.6}

### C10H10FNO (±0.6 kcal/mol)

{"isomer": "C=CC[C@@H](N=O)c1ccc(F)cc1", "relative_enthalpy_kcal_per_mol": 65.6}
{"isomer": "O=C1N[C@@H](CF)[C@H]1c1ccccc1", "relative_enthalpy_kcal_per_mol": 6.0}
{"isomer": "N#Cc1ccc(COCCF)cc1", "relative_enthalpy_kcal_per_mol": 17.6}
{"isomer": "O=C1N[C@@H](F)[C@@H]1Cc1ccccc1", "relative_enthalpy_kcal_per_mol": 0.0}
{"isomer": "COc1ccc(C[C@@H](F)C#N)cc1", "relative_enthalpy_kcal_per_mol": 18.6}

### CBrN3S (±0.3 kcal/mol)

{"isomer": "Brc1nnsn1", "relative_enthalpy_kcal_per_mol": 0.0}
{"isomer": "Brc1nnns1", "relative_enthalpy_kcal_per_mol": 13.2}

### C11H23BN2O3 (±0.3 kcal/mol)

{"isomer": "CN(C)[C@@]12CCCCC[C@H]1[C@@H](B(O)O)NCO2", "relative_enthalpy_kcal_per_mol": 5.1}
{"isomer": "CN(C)[C@@]12CCCCC[C@@H]1[C@@H](B(O)O)NCO2", "relative_enthalpy_kcal_per_mol": 2.4}
{"isomer": "CN(C)[C@@]12CCCCC[C@H]1[C@H](B(O)O)NCO2", "relative_enthalpy_kcal_per_mol": 8.2}
{"isomer": "CN(C)[C@@]12CCCCC[C@@H]1[C@H](B(O)O)NCO2", "relative_enthalpy_kcal_per_mol": 0.0}